## Isomers, calculated (isolated molecules, 298.15 K)

### C15H16O3 (±0.8 kcal/mol)

{"isomer": "C=C/C=C(/C(=O)CC(C)=O)c1ccc(OC)cc1", "delta_h_relative_to_the_lowest_isomer_listed_kcal_per_mol": 58.5}
{"isomer": "COc1ccc(C[C@H](CC=O)c2ccco2)cc1", "delta_h_relative_to_the_lowest_isomer_listed_kcal_per_mol": 55.3}
{"isomer": "COc1ccc(COCOc2ccccc2)cc1", "delta_h_relative_to_the_lowest_isomer_listed_kcal_per_mol": 52.7}
{"isomer": "OC[C@H](COc1ccccc1)Oc1ccccc1", "delta_h_relative_to_the_lowest_isomer_listed_kcal_per_mol": 47.8}
{"isomer": "C[C@H](Cc1ccco1)OC(=O)Cc1ccccc1", "delta_h_relative_to_the_lowest_isomer_listed_kcal_per_mol": 28.6}
{"isomer": "CC(C)(C)c1ccc2cc(O)cc(C(=O)O)c2c1", "delta_h_relative_to_the_lowest_isomer_listed_kcal_per_mol": 0.0}

### C2H4N4O5S2 (±0.6 kcal/mol)

{"isomer": "NS(=O)(=O)CS(=O)(=O)c1nnno1", "delta_h_relative_to_the_lowest_isomer_listed_kcal_per_mol": 26.0}
{"isomer": "NS(=O)(=O)c1noc(S(N)(=O)=O)n1", "delta_h_relative_to_the_lowest_isomer_listed_kcal_per_mol": 0.0}

### C9H7N3O2 (±0.6 kcal/mol)

{"isomer": "O=C(Cc1cnccn1)c1ccno1", "delta_h_relative_to_the_lowest_isomer_listed_kcal_per_mol": 42.2}
{"isomer": "O=C(Cc1cnoc1)c1cncnc1", "delta_h_relative_to_the_lowest_isomer_listed_kcal_per_mol": 41.5}
{"isomer": "COC(=O)c1ccnc2cnncc12", "delta_h_relative_to_the_lowest_isomer_listed_kcal_per_mol": 19.1}
{"isomer": "O=C(Nc1ccccc1)c1nnco1", "delta_h_relative_to_the_lowest_isomer_listed_kcal_per_mol": 8.0}
{"isomer": "O=C(Nc1cnco1)c1cccnc1", "delta_h_relative_to_the_lowest_isomer_listed_kcal_per_mol": 3.8}
{"isomer": "COC(=O)c1cncc2cncnc12", "delta_h_relative_to_the_lowest_isomer_listed_kcal_per_mol": 0.0}

### C10H14ClN3O4S (±0.3 kcal/mol)

{"isomer": "COC(=O)[C@]1([C@@H](Cl)Sc2nc(O)no2)CC[C@H]1CN", "delta_h_relative_to_the_lowest_isomer_listed_kcal_per_mol": 1.3}
{"isomer": "COC(=O)[C@]1([C@H](Cl)Sc2nc(O)no2)CC[C@H]1CN", "delta_h_relative_to_the_lowest_isomer_listed_kcal_per_mol": 1.0}
{"isomer": "COC(=O)[C@]1([C@H](Cl)Sc2nc(O)no2)CC[C@@H]1CN", "delta_h_relative_to_the_lowest_isomer_listed_kcal_per_mol": 0.7}
{"isomer": "COC(=O)[C@]1([C@@H](Cl)Sc2nc(O)no2)CC[C@@H]1CN", "delta_h_relative_to_the_lowest_isomer_listed_kcal_per_mol": 0.0}

### C8H13FO3 (±0.5 kcal/mol)

{"isomer": "C=C[C@H](CF)OC(=O)CCOC", "delta_h_relative_to_the_lowest_isomer_listed_kcal_per_mol": 37.2}
{"isomer": "C=C[C@H](COC)OC(=O)CCF", "delta_h_relative_to_the_lowest_isomer_listed_kcal_per_mol": 36.9}
{"isomer": "C[C@H](CCF)OC(=O)C[C@H]1CO1", "delta_h_relative_to_the_lowest_isomer_listed_kcal_per_mol": 33.7}
{"isomer": "C=C[C@H](CCO)OC(=O)CCF", "delta_h_relative_to_the_lowest_isomer_listed_kcal_per_mol": 26.1}
{"isomer": "CC(=O)CCC(=O)C[C@H](O)CF", "delta_h_relative_to_the_lowest_isomer_listed_kcal_per_mol": 12.3}
{"isomer": "CC(=O)CC[C@H](C)OC(=O)CF", "delta_h_relative_to_the_lowest_isomer_listed_kcal_per_mol": 7.3}
{"isomer": "CC(=O)CCC(=O)O[C@H](C)CF", "delta_h_relative_to_the_lowest_isomer_listed_kcal_per_mol": 3.4}
{"isomer": "CC(C)(C)CC(=O)OC(=O)CF", "delta_h_relative_to_the_lowest_isomer_listed_kcal_per_mol": 3.1}
{"isomer": "CC(=O)CC[C@H](CF)OC(C)=O", "delta_h_relative_to_the_lowest_isomer_listed_kcal_per_mol": 2.9}
{"isomer": "CC(C)CC(=O)OC(=O)CCF", "delta_h_relative_to_the_lowest_isomer_listed_kcal_per_mol": 1.1}
{"isomer": "O=C(O)C1([C@H](F)CO)CCCC1", "delta_h_relative_to_the_lowest_isomer_listed_kcal_per_mol": 0.3}
{"isomer": "COC(=O)[C@H]1CCC[C@H](F)[C@H]1O", "delta_h_relative_to_the_lowest_isomer_listed_kcal_per_mol": 0.0}

### C14H12N2S (±0.3 kcal/mol)

{"isomer": "C/N=C(/Cc1cccs1)c1ccc(C#N)cc1", "delta_h_relative_to_the_lowest_isomer_listed_kcal_per_mol": 0.9}
{"isomer": "C/N=C(\\Cc1cccs1)c1ccc(C#N)cc1", "delta_h_relative_to_the_lowest_isomer_listed_kcal_per_mol": 0.0}